A relaxed molecule, calculated positions (Å). Atoms in no particular order

atom,x (Å),y (Å),z (Å)
H1,3.123,1.230,0.307
H2,-0.560,1.672,-0.175
H3,-1.551,-1.710,-3.752
H4,-1.015,-3.511,-1.916
H5,3.251,-0.330,-0.623
C6,-1.563,-1.990,-0.401
H7,1.989,2.316,-1.634
C8,-1.616,-1.588,-2.684
H9,0.890,2.301,0.584
H10,0.765,-0.411,-0.853
H11,1.688,1.429,2.584
H12,-3.179,-0.145,1.289
H13,1.725,-0.309,2.242
O14,-1.335,-0.638,2.806
H15,0.662,0.308,3.515
H16,2.104,0.770,-2.587
C17,2.700,0.581,-0.447
H18,-2.424,1.216,0.471
S19,-2.134,-0.101,-2.013
C20,-1.992,-0.690,-0.406
C21,-1.349,-2.506,-1.709
C22,-2.274,0.184,0.783
H23,-1.399,-2.544,0.512
C24,1.203,0.538,-0.570
C25,2.019,1.236,-1.617
C26,1.085,0.523,2.539
C27,-1.162,0.060,1.816
C28,0.350,1.380,0.343
N29,0.002,0.727,1.594

Bonds of each atom but hydrogen, with their lengths:
C6: C20 1.369, C21 1.422, H23 1.080
C8: H3 1.077, S19 1.712, C21 1.366
O14: C27 1.224
C17: H1 1.081, H5 1.079, C24 1.503, C25 1.504
S19: C8 1.712, C20 1.717
C20: C6 1.369, S19 1.717, C22 1.502
C21: H4 1.079, C6 1.422, C8 1.366
C22: H12 1.088, H18 1.089, C20 1.502, C27 1.523
C24: H10 1.083, C17 1.503, C25 1.500, C28 1.507
C25: H7 1.081, H16 1.079, C17 1.504, C24 1.500
C26: H11 1.089, H13 1.091, H15 1.085, N29 1.452
C27: O14 1.224, C22 1.523, N29 1.360
C28: H2 1.087, H9 1.094, C24 1.507, N29 1.453
N29: C26 1.452, C27 1.360, C28 1.453

Double bond: O14=C27
Aromatic bonds: C6:C20, C6:C21, C8:S19, C8:C21, S19:C20

SMILES: CN(CC1CC1)C(=O)Cc1cccs1

Atoms in the order of the SMILES: C26, N29, C28, C24, C25, C17, C27, O14, C22, C20, C6, C21, C8, S19